Computed geometry (gas phase, Å, at the energy minimum):

**O=C[C@H]1CCC[C@H](O)C1, C7H12O2**

Rotational constants (GHz): 2.743, 1.193, 0.972

21
O=C[C@H]1CCC[C@H](O)C1
O 1.7868 -2.3289 -1.5580
C 1.4239 -2.1061 -0.4277
C 0.4200 -1.0595 -0.0358
C 1.0283 -0.1206 1.0121
C 0.0002 0.9140 1.4557
C -0.5346 1.6958 0.2606
C -1.1153 0.7767 -0.8006
O -2.2785 0.1771 -0.2280
C -0.1078 -0.2821 -1.2310
H 1.8452 -2.6855 0.4164
H -0.4075 -1.5923 0.4487
H 1.3886 -0.6955 1.8676
H 1.8951 0.3855 0.5749
H 0.4440 1.5990 2.1788
H -0.8286 0.4081 1.9534
H -1.3037 2.4010 0.5750
H 0.2750 2.2724 -0.1940
H -1.4064 1.3730 -1.6706
H -2.6911 -0.3717 -0.8978
H -0.5605 -0.9620 -1.9555
H 0.7269 0.2017 -1.7442

**O=C[C@H]1CCC[C@@H](O)C1, C7H12O2**

Rotational constants (GHz): 2.129, 1.697, 1.292

21
O=C[C@H]1CCC[C@@H](O)C1
O -1.6916 0.1789 2.0167
C -1.6263 0.8993 1.0463
C -1.1542 0.4969 -0.3230
C 0.0599 1.3569 -0.7112
C 1.3268 0.8723 -0.0154
C 1.5989 -0.5864 -0.3584
C 0.4492 -1.4837 0.0853
O 0.4421 -1.5742 1.5013
C -0.8809 -0.9992 -0.4901
H -1.9371 1.9564 1.1308
H -1.9838 0.7822 -0.9815
H 0.1932 1.2936 -1.7936
H -0.1388 2.4058 -0.4787
H 1.2214 0.9691 1.0682
H 2.1708 1.4963 -0.3102
H 2.5112 -0.9334 0.1259
H 1.7373 -0.6901 -1.4393
H 0.6248 -2.4933 -0.2951
H -0.3567 -1.1523 1.8381
H -1.6948 -1.5819 -0.0551
H -0.8712 -1.2131 -1.5613

**O=C[C@H]1CCC[C@H](O[N+](=O)[O-])C1, C7H11NO4**

Rotational constants (GHz): 1.731, 0.570, 0.518

23
O=C[C@H]1CCC[C@H](O[N+](=O)[O-])C1
O 1.2375 -0.0394 -2.5022
C 0.3918 -0.8640 -2.2565
C -0.8027 -0.6418 -1.3611
C -0.8567 -1.7391 -0.2909
C 0.2259 -1.5359 0.7629
C 0.1152 -0.1506 1.3949
C 0.2336 0.9123 0.3196
O -0.0129 2.2337 0.8629
N 1.0684 2.7850 1.5605
O 2.0961 2.1546 1.6059
O 0.8158 3.8572 2.0330
C -0.8303 0.7573 -0.7528
H 0.4504 -1.8753 -2.7021
H -1.6715 -0.7644 -2.0173
H -1.8381 -1.7110 0.1868
H -0.7600 -2.7200 -0.7608
H 0.1484 -2.3025 1.5331
H 1.2145 -1.6464 0.3074
H -0.8557 -0.0432 1.8858
H 0.8905 -0.0082 2.1454
H 1.2247 0.9043 -0.1279
H -1.8090 0.9293 -0.3009
H -0.6760 1.5082 -1.5258

**O=C[C@H]1CCC[C@H](S)C1, C7H12OS**

Rotational constants (GHz): 2.022, 1.020, 0.807

21
O=C[C@H]1CCC[C@H](S)C1
O -0.6051 1.9149 1.8236
C 0.3718 1.8479 1.1176
C 0.4026 1.2648 -0.2736
C 1.5679 0.2770 -0.3979
C 1.2801 -1.0154 0.3582
C -0.0235 -1.6491 -0.1178
C -1.1837 -0.6761 0.0601
S -2.6916 -1.4988 -0.5387
C -0.9256 0.6319 -0.6800
H 1.3441 2.2413 1.4736
H 0.6118 2.1201 -0.9274
H 1.7212 0.0510 -1.4552
H 2.4893 0.7384 -0.0354
H 2.1059 -1.7151 0.2279
H 1.2077 -0.8085 1.4304
H 0.0634 -1.9140 -1.1765
H -0.2253 -2.5694 0.4309
H -1.3160 -0.4728 1.1224
H -3.5432 -0.5237 -0.2008
H -0.9099 0.4265 -1.7526
H -1.7416 1.3290 -0.4888